## Isomers, computed (gas phase, 298.15 K)

### C12H15FSi (±3 kJ/mol)

isomer: relative enthalpy (kJ/mol)
Fc1ccc([C@@H]2C=CCC[C@H]2[SiH3])cc1: 3
Fc1ccc([C@@H]2CCC=C[C@H]2[SiH3])cc1: 0

### C12H12FNO2 (±1.1 kJ/mol)

CC[C@@H]1C(=O)NC(=O)[C@@H]1c1ccc(F)cc1: 5
CC[C@@H]1C(=O)NC(=O)[C@H]1c1ccc(F)cc1: 0

### C12H15OP (±3 kJ/mol)

COc1ccc([C@@H]2C=C2P(C)C)cc1: 192
CP(C)c1cccc(/C=C/[C@@H]2CO2)c1: 100
CP(C)[C@H]1C=C[C@@H](c2ccco2)C=C1: 78
CP(C)[C@@H](C=O)/C=C/c1ccccc1: 0